Geometry, calculated (isolated molecules, Å, at the energy minimum)

21
C8H11NO
C 0.48 -2.03 -1.17
H 0.62 -1.94 -2.25
C -1.34 2.00 0.11
C 1.95 1.84 2.52
C -1.78 1.13 -0.82
H -1.93 2.90 0.26
H -0.13 -3.97 -1.03
H 1.65 1.89 3.57
C -1.20 -0.16 -1.25
H -2.69 1.38 -1.36
C -0.19 1.90 0.93
H 2.61 2.68 2.32
C 0.78 1.89 1.66
H -0.10 -0.75 0.47
H -1.33 -2.92 -1.32
H 0.85 0.06 -0.75
C 0.06 -0.68 -0.61
H 1.45 -2.30 -0.73
O -1.77 -0.78 -2.13
H 2.50 0.92 2.37
N -0.48 -3.06 -0.79

Structure: CC#C/C=C\C(=O)CCN